## Conformers, computed (isolated molecules, atoms numbered as in the SMILES, hydrogens last, ±0.4 kJ/mol)

### CCC[C@@H](O)[C@@H](O)OC(F)(F)F

conformer: shape | energy above the lowest (kJ/mol)
- 1: C1-C2-C3-C4 64°; C2-C3-C4-O5 61°; C3-C4-O5-H21 54°; C3-C4-C6-O7 -180°; C4-C6-O7-H23 39°; hydrogen bond O7-H···O5 2.21 Å | 0.00
- 2: C1-C2-C3-C4 -58°; C2-C3-C4-O5 -180°; C3-C4-O5-H21 52°; C3-C4-C6-O7 -177°; C4-C6-O7-H23 38°; hydrogen bond O7-H···O5 2.17 Å | 0.30
- 3: C1-C2-C3-C4 62°; C2-C3-C4-O5 57°; C3-C4-O5-H21 63°; C3-C4-C6-O7 -61°; C4-C6-O7-H23 -166° | 5.92
- 4: C1-C2-C3-C4 63°; C2-C3-C4-O5 61°; C3-C4-O5-H21 172°; C3-C4-C6-O7 -177°; C4-C6-O7-H23 -177° | 7.32
- 5: C1-C2-C3-C4 -69°; C2-C3-C4-O5 75°; C3-C4-O5-H21 179°; C3-C4-C6-O7 66°; C4-C6-O7-H23 -172° | 8.84

### CCC[C@@H](O)[C@@H](O)S

- 1: C1-C2-C3-C4 175°; C2-C3-C4-O5 -64°; C3-C4-O5-H17 176°; C3-C4-C6-O7 56°; C4-C6-O7-H19 172° | 0.00
- 2: C1-C2-C3-C4 -180°; C2-C3-C4-O5 60°; C3-C4-O5-H17 71°; C3-C4-C6-O7 -62°; C4-C6-O7-H19 -179° | 3.18
- 3: C1-C2-C3-C4 -67°; C2-C3-C4-O5 75°; C3-C4-O5-H17 61°; C3-C4-C6-O7 -179°; C4-C6-O7-H19 40°; hydrogen bond O7-H···O5 2.17 Å | 3.65
- 4: C1-C2-C3-C4 -178°; C2-C3-C4-O5 152°; C3-C4-O5-H17 174°; C3-C4-C6-O7 58°; C4-C6-O7-H19 173° | 5.54
- 5: C1-C2-C3-C4 -58°; C2-C3-C4-O5 -176°; C3-C4-O5-H17 -61°; C3-C4-C6-O7 177°; C4-C6-O7-H19 52° | 6.43

### CCC[C@@H](O)[C@H](O)S

- 1: C1-C2-C3-C4 179°; C2-C3-C4-O5 61°; C3-C4-O5-H17 172°; C3-C4-C6-O7 -172°; C4-C6-O7-H19 -174°; hydrogen bond O5-H···O7 2.15 Å | 0.00
- 2: C1-C2-C3-C4 -173°; C2-C3-C4-O5 176°; C3-C4-O5-H17 -177°; C3-C4-C6-O7 -65°; C4-C6-O7-H19 -41°; hydrogen bond O7-H···O5 2.22 Å | 1.44
- 3: C1-C2-C3-C4 -175°; C2-C3-C4-O5 176°; C3-C4-O5-H17 -179°; C3-C4-C6-O7 -63°; C4-C6-O7-H19 -38°; hydrogen bond O7-H···O5 2.23 Å | 3.89
- 4: C1-C2-C3-C4 -58°; C2-C3-C4-O5 -178°; C3-C4-O5-H17 -178°; C3-C4-C6-O7 -63°; C4-C6-O7-H19 -38°; hydrogen bond O7-H···O5 2.23 Å | 6.03
- 5: C1-C2-C3-C4 -174°; C2-C3-C4-O5 177°; C3-C4-O5-H17 -46°; C3-C4-C6-O7 -59°; C4-C6-O7-H19 -55° | 6.65